# Electron affinities of radicals, computed (gas phase, 298.15 K, machine-learned potential, ±0.6 kcal/mol)

| radical | anion | electron affinity (kcal/mol) |
| --- | --- | --- |
| [CH2]C(=O)Oc1ccc(C(C)(C)C)o1 | [CH2-]C(=O)Oc1ccc(C(C)(C)C)o1 | 51.5 |
| [NH]C(=O)c1nc2ccc(F)cc2[nH]1 | [NH-]C(=O)c1nc2ccc(F)cc2[nH]1 | 80.5 |
| NC(=O)C1=Nc2ccc(F)cc2[N]1 | NC(=O)c1nc2ccc(F)cc2[n-]1 | 84.7 |